Computed vibrations of CN[C@@H]1S[C@@H](C(=O)O)C[C@H](F)[C@@H](C=O)C[C@H]1CO, C11H18FNO4S (isolated molecules, harmonic)

Frequencies (harmonic, cm-1): 41, 46, 60, 73, 77, 90, 104, 124, 143, 176, 180, 191, 198, 211, 231, 249, 264, 274, 308, 335, 352, 365, 393, 443, 481, 491, 500, 581, 593, 610, 658, 677, 707, 723, 773, 790, 832, 869, 905, 913, 942, 952, 972, 1007, 1024, 1050, 1060, 1098, 1110, 1132, 1144, 1152, 1157, 1169, 1175, 1194, 1199, 1210, 1231, 1254, 1265, 1278, 1288, 1311, 1323, 1336, 1352, 1368, 1388, 1398, 1404, 1423, 1425, 1431, 1451, 1458, 1480, 1493, 1500, 1513, 1517, 1529, 1774, 1800, 2962, 2996, 3005, 3019, 3028, 3050, 3051, 3058, 3089, 3093, 3097, 3102, 3104, 3123, 3132, 3511, 3768, 3866
Zero-point energy: 185.6 kcal/mol
Entropy at 298.15 K (vibrations below 60 cm^-1 counted as 60): 596.5 J/(mol K)
Rotational constants (GHz): 0.449, 0.340, 0.230